Enthalpies of homolysis (calculated, isolated molecules, 298.15 K, from a machine-learned potential, ±2 kJ/mol):

C#Cc1cc(Cc2ccccc2)ccc1CC

bond: radicals formed | enthalpy of homolysis (kJ/mol)
- C-C: [C]#C + CCc1[c]cc(Cc2ccccc2)cc1 | 588
- C-H: [C]#Cc1cc(Cc2ccccc2)ccc1CC + hydrogen atom, [H] | 541
- C-H: C#Cc1[c]c(Cc2ccccc2)ccc1CC + hydrogen atom, [H] | 475
- C-H: C#Cc1cc(Cc2cc[c]cc2)ccc1CC + hydrogen atom, [H] | 472
- C-H: C#Cc1cc(Cc2ccccc2)[c]cc1CC + hydrogen atom, [H] | 472
- C-H: C#Cc1cc(Cc2[c]cccc2)ccc1CC + hydrogen atom, [H] | 471
- C-H: C#Cc1cc(Cc2c[c]ccc2)ccc1CC + hydrogen atom, [H] | 471
- C-H: C#Cc1cc(Cc2ccccc2)c[c]c1CC + hydrogen atom, [H] | 471
- C-C: C#Cc1[c]ccc(Cc2ccccc2)c1 + ethyl radical, [CH2]C | 437
- C-H: C#Cc1cc(Cc2ccccc2)ccc1C[CH2] + hydrogen atom, [H] | 427
- C-C: C#Cc1c[c]ccc1CC + benzyl radical, [CH2]c1ccccc1 | 381
- C-C: C#Cc1cc([CH2])ccc1CC + phenyl radical, [c]1ccccc1 | 379
- C-H: C#Cc1cc(Cc2ccccc2)ccc1[CH]C + hydrogen atom, [H] | 364
- C-H: C#Cc1cc([CH]c2ccccc2)ccc1CC + hydrogen atom, [H] | 347
- C-C: C#Cc1cc(Cc2ccccc2)ccc1[CH2] + methyl radical, [CH3] | 322

C=CC1CCCC2CCCC12

- C-H: [CH]=CC1CCCC2CCCC12 + hydrogen atom, [H] | 464
- C-H: C=[C]C1CCCC2CCCC12 + hydrogen atom, [H] | 451
- C-C: vinyl radical, [CH]=C + [CH]1CCCC2CCCC12 | 419
- C-H: C=CC1[CH]CCC2CCCC12 + hydrogen atom, [H] | 415
- C-H: C=CC1CC[CH]C2CCCC21 + hydrogen atom, [H] | 414
- C-H: C=CC1C[CH]CC2CCCC12 + hydrogen atom, [H] | 413
- C-H: C=CC1CCCC2CC[CH]C12 + hydrogen atom, [H] | 409
- C-H: C=CC1CCCC2[CH]CCC21 + hydrogen atom, [H] | 408
- C-H: C=CC1CCCC2C[CH]CC12 + hydrogen atom, [H] | 403
- C-H: C=CC1CCCC2CCC[C]12 + hydrogen atom, [H] | 399
- C-H: C=CC1CCC[C]2CCCC21 + hydrogen atom, [H] | 396
- C-H: C=C[C]1CCCC2CCCC12 + hydrogen atom, [H] | 351

CC(C)(C)c1ccc(Br)nn1

- C-H: CC(C)(C)c1c[c]c(Br)nn1 + hydrogen atom, [H] | 469
- C-H: CC(C)(C)c1[c]cc(Br)nn1 + hydrogen atom, [H] | 461
- C-H: [CH2]C(C)(C)c1ccc(Br)nn1 + hydrogen atom, [H] | 428
- C-C: tert-butyl radical, C[C](C)C + Brc1cc[c]nn1 | 412
- C-Br: CC(C)(C)c1cc[c]nn1 + bromine atom, [Br] | 326
- C-C: methyl radical, [CH3] + C[C](C)c1ccc(Br)nn1 | 319